# Electron affinities of radicals, calculated (isolated molecules, 298.15 K, ±0.5 kcal/mol)

| radical | anion | electron affinity (kcal/mol) |
| --- | --- | --- |
| C=CCOC(=O)[C](C)O | C=CCOC(=O)[C-](C)O | 26.8 |
| C#CCC1C=C([O])C1 | C#CCC1C=C([O-])C1 | 47.8 |
| CN([CH]C(=O)O)N=O | CN([CH-]C(=O)O)N=O | 50.0 |
| C=CCOC(=O)C(C)[O] | C=CCOC(=O)C(C)[O-] | 54.6 |
| NC(=O)C1=CC=C[N]1 | NC(=O)c1ccc[n-]1 | 63.9 |
| [C]#CCC1C=C(O)C1 | [C-]#CCC1C=C(O)C1 | 67.2 |
| [NH]C(=O)c1ccc[nH]1 | [NH-]C(=O)c1ccc[nH]1 | 69.6 |
| C#CC=CB([O])O | C#CC=CB([O-])O | 77.9 |
| [C]#CC=CB(O)O | [C-]#CC=CB(O)O | 85.1 |
| CN(CC([O])=O)N=O | CN(CC(=O)[O-])N=O | 94.3 |